Conformers (calculated, gas phase, atoms numbered as in the SMILES, hydrogens last, machine-learned potential, ±0.1 kcal/mol)

**CO[C@H]1[C@H](/C=N/O)N[C@](C=O)(NC(=O)c2cnns2)CC[C@@H]1OC**

conformer	shape	energy above the lowest (kcal/mol)
1	C1-O2-C3-C4 151°; C3-C4-C5-N6 -151°; C5-N6-O7-H31 -179°; N8-C9-C10-O11 13°; N8-C9-N12-C13 -180°; hydrogen bond N8-H···O11 2.08 Å; hydrogen bond N12-H···N6 2.11 Å	0.00
2	C1-O2-C3-C4 126°; C3-C4-C5-N6 -126°; C5-N6-O7-H31 178°; N8-C9-C10-O11 -38°; N8-C9-N12-C13 164°; hydrogen bond N8-H···N6 2.11 Å	1.59
3	C1-O2-C3-C4 125°; C3-C4-C5-N6 -126°; C5-N6-O7-H31 178°; N8-C9-C10-O11 -38°; N8-C9-N12-C13 164°; hydrogen bond N8-H···N6 2.11 Å	1.65
4	C1-O2-C3-C4 161°; C3-C4-C5-N6 -117°; C5-N6-O7-H31 180°; N8-C9-C10-O11 178°; N8-C9-N12-C13 64°; hydrogen bond N8-H···N6 2.06 Å; hydrogen bond N12-H···O23 1.92 Å	2.37
5	C1-O2-C3-C4 126°; C3-C4-C5-N6 -127°; C5-N6-O7-H31 180°; N8-C9-C10-O11 179°; N8-C9-N12-C13 68°; hydrogen bond N8-H···N6 2.12 Å	2.67

**CO[C@H]1[C@H](/C=N/O)N[C@@](C=O)(NC(=O)c2cnns2)CC[C@@H]1OC**

conformer	shape	energy above the lowest (kcal/mol)
1	C1-O2-C3-C4 128°; C3-C4-C5-N6 -127°; C5-N6-O7-H31 180°; N8-C9-C10-O11 -177°; N8-C9-N12-C13 -68°; hydrogen bond N8-H···N6 2.12 Å	0.00
2	C1-O2-C3-C4 127°; C3-C4-C5-N6 -127°; C5-N6-O7-H31 179°; N8-C9-C10-O11 -175°; N8-C9-N12-C13 -66°; hydrogen bond N8-H···N6 2.12 Å	0.10
3	C1-O2-C3-C4 137°; C3-C4-C5-N6 136°; C5-N6-O7-H31 177°; N8-C9-C10-O11 -23°; N8-C9-N12-C13 174°	2.50
4	C1-O2-C3-C4 131°; C3-C4-C5-N6 -40°; C5-N6-O7-H31 -180°; N8-C9-C10-O11 -16°; N8-C9-N12-C13 180°; hydrogen bond N8-H···O11 2.14 Å	3.65
5	C1-O2-C3-C4 147°; C3-C4-C5-N6 135°; C5-N6-O7-H31 177°; N8-C9-C10-O11 -23°; N8-C9-N12-C13 175°	4.75

**CO[C@H]1[C@H](/C=N\O)N[C@](C=O)(NC(=O)c2cnns2)CC[C@@H]1OC**

conformer	shape	energy above the lowest (kcal/mol)
1	C1-O2-C3-C4 155°; C3-C4-C5-N6 170°; C5-N6-O7-H31 -175°; N8-C9-C10-O11 98°; N8-C9-N12-C13 165°	0.00
2	C1-O2-C3-C4 134°; C3-C4-C5-N6 147°; C5-N6-O7-H31 -178°; N8-C9-C10-O11 -131°; N8-C9-N12-C13 -41°; hydrogen bond N8-H···O14 2.04 Å; hydrogen bond N12-H···O11 2.07 Å	0.04
3	C1-O2-C3-C4 79°; C3-C4-C5-N6 79°; C5-N6-O7-H31 176°; N8-C9-C10-O11 -34°; N8-C9-N12-C13 167°	1.30
4	C1-O2-C3-C4 124°; C3-C4-C5-N6 -70°; C5-N6-O7-H31 180°; N8-C9-C10-O11 -30°; N8-C9-N12-C13 165°	1.36

**CO[C@H]1[C@H](OC)CC[C@@](C=O)(NC(=O)c2cnns2)N[C@H]1/C=N\O**

conformer	shape	energy above the lowest (kcal/mol)
1	C1-O2-C3-C4 146°; C3-C4-O5-C6 103°; C8-C9-C10-O11 51°; C8-C9-N12-C13 -173°; C9-N12-C13-O14 9°	0.00
2	C1-O2-C3-C4 106°; C3-C4-O5-C6 150°; C8-C9-C10-O11 180°; C8-C9-N12-C13 -74°; C9-N12-C13-O14 4°; hydrogen bond N12-H···O24 2.03 Å	1.13
3	C1-O2-C3-C4 144°; C3-C4-O5-C6 106°; C8-C9-C10-O11 -180°; C8-C9-N12-C13 -73°; C9-N12-C13-O14 1°; hydrogen bond N12-H···O24 2.06 Å	1.34
4	C1-O2-C3-C4 144°; C3-C4-O5-C6 104°; C8-C9-C10-O11 180°; C8-C9-N12-C13 -74°; C9-N12-C13-O14 4°; hydrogen bond N12-H···O24 2.04 Å	1.45
5	C1-O2-C3-C4 104°; C3-C4-O5-C6 152°; C8-C9-C10-O11 -15°; C8-C9-N12-C13 -72°; C9-N12-C13-O14 -1°; hydrogen bond N12-H···O24 2.02 Å	2.11

**CO[C@H]1CC[C@H](CC(=O)c2nccnn2)C1**

conformer	shape	energy above the lowest (kcal/mol)
1	C1-O2-C3-C4 168°; C5-C6-C7-C8 -174°; C6-C7-C8-O9 113°; C7-C8-C10-N11 153°	0.00
2	C1-O2-C3-C4 167°; C5-C6-C7-C8 59°; C6-C7-C8-O9 -110°; C7-C8-C10-N11 -161°	0.17
3	C1-O2-C3-C4 71°; C5-C6-C7-C8 69°; C6-C7-C8-O9 5°; C7-C8-C10-N11 -179°	0.20
4	C1-O2-C3-C4 174°; C5-C6-C7-C8 59°; C6-C7-C8-O9 -108°; C7-C8-C10-N11 -160°	0.25
5	C1-O2-C3-C4 76°; C5-C6-C7-C8 57°; C6-C7-C8-O9 -111°; C7-C8-C10-N11 -155°	0.32

**CO[C@H]1CC[C@H](C[C@H](S)Cc2cccc3c2NCN3)[C@H]1C**

conformer	shape	energy above the lowest (kcal/mol)
1	C1-O2-C3-C4 78°; C5-C6-C7-C8 60°; C6-C7-C8-S9 -171°; C7-C8-S9-H34 -178°; C7-C8-C10-C11 -78°	0.00
2	C1-O2-C3-C4 145°; C5-C6-C7-C8 60°; C6-C7-C8-S9 -170°; C7-C8-S9-H34 -60°; C7-C8-C10-C11 -75°	1.24
3	C1-O2-C3-C4 80°; C5-C6-C7-C8 60°; C6-C7-C8-S9 -152°; C7-C8-S9-H34 -59°; C7-C8-C10-C11 -62°	1.24
4	C1-O2-C3-C4 172°; C5-C6-C7-C8 174°; C6-C7-C8-S9 -88°; C7-C8-S9-H34 51°; C7-C8-C10-C11 -69°	1.83
5	C1-O2-C3-C4 79°; C5-C6-C7-C8 70°; C6-C7-C8-S9 -80°; C7-C8-S9-H34 170°; C7-C8-C10-C11 46°	2.32